## Computed geometry and vibrations (gas phase, Å, at the energy minimum)

### CC(=O)C[C@H](O)/C=C/C(=O)CC#N, C9H11NO3

Harmonic vibrations (cm^-1): 25, 44, 55, 62, 71, 108, 124, 149, 168, 208, 259, 303, 331, 346, 393, 441, 458, 497, 549, 571, 589, 636, 751, 809, 839, 865, 918, 936, 951, 964, 987, 1005, 1021, 1094, 1104, 1170, 1196, 1226, 1238, 1243, 1293, 1324, 1345, 1369, 1384, 1405, 1436, 1450, 1454, 1473, 1486, 1696, 1763, 1770, 2310, 2990, 3035, 3047, 3056, 3081, 3100, 3117, 3166, 3167, 3198, 3772
Zero-point energy: 117.8 kcal/mol
Entropy at 298.15 K (vibrations below 60 cm^-1 counted as 60): 508.9 J/(mol K)
Rotational constants (GHz): 2.911, 0.242, 0.232

24
C9H11NO3
O 0.5198 -3.5720 0.7715
O -1.3048 3.1934 -0.0025
C -0.8049 1.0917 -0.9925
C 0.7699 -1.2354 1.1740
C 1.0940 -2.6979 1.3897
C -0.4472 -1.0311 0.2746
H -1.3042 -1.5293 0.7460
C -1.1661 3.1622 -2.3936
H -0.9597 0.9584 1.0814
H -0.6206 0.5847 -1.9299
C -1.4458 4.5922 -2.3742
H 1.6424 -0.7577 0.7193
H 1.7996 -2.7484 3.3965
N -1.6650 5.7261 -2.3850
O -0.2250 -1.5643 -1.0109
C 2.1598 -3.0117 2.4012
H -0.2139 2.9816 -2.8954
H 3.0491 -2.4112 2.2115
C -1.1122 2.5403 -1.0012
H -1.9293 2.6464 -2.9790
H 2.4038 -4.0684 2.3692
C -0.7620 0.4210 0.1602
H -0.1019 -2.5110 -0.8781
H 0.6243 -0.7596 2.1471

### CC(=O)C[C@H](O)/C=C\C(=O)CC#N, C9H11NO3

Harmonic vibrations (cm^-1): 19, 39, 49, 60, 115, 118, 119, 163, 180, 230, 310, 330, 350, 358, 401, 441, 475, 486, 532, 572, 616, 636, 733, 770, 823, 850, 868, 948, 960, 974, 990, 1015, 1059, 1094, 1121, 1156, 1198, 1220, 1234, 1245, 1284, 1302, 1341, 1374, 1400, 1416, 1436, 1457, 1471, 1473, 1485, 1668, 1746, 1762, 2299, 3036, 3045, 3050, 3061, 3103, 3117, 3139, 3166, 3167, 3191, 3770
Zero-point energy: 118.1 kcal/mol
Entropy at 298.15 K (vibrations below 60 cm^-1 counted as 60): 499.9 J/(mol K)
Rotational constants (GHz): 1.589, 0.355, 0.323

24
C9H11NO3
H -0.1769 2.1998 -0.5908
C -2.0558 1.7743 0.2972
C 1.5024 -3.2414 -0.4092
H -3.2803 0.9963 -1.2519
C 1.5221 0.4225 0.6403
C 0.1673 0.8776 1.0792
C -0.6646 1.3450 -0.1130
C 1.8575 -0.7613 0.1052
H 2.3027 1.1586 0.7950
C -3.0518 1.9674 -0.8112
H -3.9608 2.4169 -0.4251
H -0.3645 0.0544 1.5621
O -2.3527 1.9486 1.4626
H -0.4898 2.1867 2.3082
H -2.6264 2.5867 -1.6005
O -0.3008 -1.7478 -0.0293
H 0.6963 -3.9027 -0.7154
C 2.5396 -3.1990 -1.4350
N 3.3578 -3.1330 -2.2489
H 2.8910 -0.9481 -0.1541
O 0.3865 1.9372 1.9933
H 1.9410 -3.6309 0.5115
C 0.9052 -1.8618 -0.1114
H -0.7451 0.5539 -0.8589

### CS(=O)(=O)c1ccnc(Cc2ccccc2)n1, C12H12N2O2S

Harmonic vibrations (cm^-1): 13, 22, 29, 54, 109, 134, 168, 192, 227, 267, 275, 292, 322, 365, 410, 418, 435, 476, 502, 540, 555, 605, 628, 674, 704, 712, 764, 790, 795, 850, 860, 871, 901, 936, 949, 977, 985, 988, 1006, 1009, 1011, 1019, 1050, 1086, 1109, 1163, 1170, 1175, 1199, 1202, 1224, 1242, 1292, 1332, 1344, 1348, 1364, 1381, 1419, 1453, 1462, 1466, 1483, 1489, 1532, 1598, 1610, 1634, 1652, 3064, 3078, 3139, 3170, 3175, 3176, 3184, 3187, 3188, 3197, 3208, 3234
Zero-point energy: 140.5 kcal/mol
Entropy at 298.15 K (vibrations below 60 cm^-1 counted as 60): 515.4 J/(mol K)
Rotational constants (GHz): 0.772, 0.260, 0.223

29
C12H12N2O2S
H 2.4308 -1.7205 1.3717
H 4.4194 1.9677 0.4752
C 3.5090 0.1099 1.0526
C 0.7926 -1.8098 -0.7845
H -1.7618 2.6142 -0.0488
C -2.2982 2.2367 -0.9146
H 0.5567 -1.7767 -1.8462
H 1.1482 -2.8038 -0.5232
C 2.5827 -0.8709 0.7186
H 3.1054 2.1588 -1.6135
O -4.1940 1.4600 0.7049
N -0.6467 -2.1990 1.1370
C -1.7189 -1.8707 1.8588
C 2.9592 1.3131 -0.9562
N -1.2638 -0.5729 -0.4842
H 1.4549 0.4154 -2.2003
C 1.8379 -0.7694 -0.4563
H 4.0832 0.0189 1.9638
H -1.6224 1.8173 -1.6529
H -1.8631 -2.4188 2.7806
C -2.3169 -0.2718 0.2625
S -3.4148 0.9773 -0.3970
H -3.4642 -0.5835 2.0582
C 2.0318 0.3307 -1.2886
C -0.4572 -1.5258 -0.0025
C -2.6082 -0.8769 1.4713
H -2.9239 3.0131 -1.3496
O -4.0565 0.4320 -1.5532
C 3.6987 1.2054 0.2161

### COC(=O)C[C@]1(NCC(C)C)CCCC[C@@H]1[C@](C)(CO)NN, C16H33N3O3

Harmonic vibrations (cm^-1): 30, 36, 53, 69, 87, 104, 115, 123, 131, 145, 162, 174, 183, 194, 213, 221, 229, 238, 245, 253, 264, 273, 287, 293, 300, 313, 324, 338, 346, 356, 373, 378, 393, 401, 404, 472, 501, 533, 569, 576, 612, 634, 676, 718, 744, 772, 785, 811, 821, 830, 873, 876, 907, 915, 922, 931, 941, 953, 962, 970, 981, 990, 1000, 1021, 1039, 1054, 1058, 1072, 1080, 1089, 1121, 1129, 1137, 1142, 1156, 1163, 1177, 1182, 1196, 1211, 1217, 1219, 1226, 1246, 1247, 1261, 1279, 1294, 1299, 1311, 1317, 1335, 1341, 1360, 1365, 1370, 1372, 1384, 1394, 1395, 1398, 1399, 1403, 1406, 1424, 1450, 1471, 1478, 1481, 1490, 1491, 1496, 1497, 1499, 1501, 1502, 1506, 1508, 1513, 1517, 1520, 1520, 1524, 1542, 1658, 1770, 2955, 3012, 3017, 3026, 3028, 3030, 3031, 3037, 3044, 3046, 3049, 3051, 3057, 3059, 3066, 3088, 3093, 3100, 3103, 3107, 3108, 3112, 3116, 3125, 3136, 3138, 3159, 3171, 3477, 3504, 3517, 3578, 3864
Zero-point energy: 312.4 kcal/mol
Entropy at 298.15 K (vibrations below 60 cm^-1 counted as 60): 679.8 J/(mol K)
Rotational constants (GHz): 0.353, 0.243, 0.179

55
C16H33N3O3
O 1.9724 1.2120 -1.1179
C 1.2142 -1.0453 -0.6384
H -1.8651 0.3953 2.3291
C 0.8049 1.0974 4.1863
H -2.8940 -1.4265 0.1337
C -2.2446 -0.5597 1.9721
H -1.7762 -2.6879 -3.9802
C 1.8847 0.0430 -1.4230
C -1.2562 -0.0713 -0.3466
H 0.9500 -1.8372 -1.3302
H 0.9777 1.8498 4.9564
N 0.4821 0.3699 1.2689
H 1.0631 2.8764 2.1237
N -0.4148 0.3268 -2.6134
H 2.0025 -1.4673 -0.0060
H 0.5814 -2.4632 1.3948
H 3.7270 -0.0930 -4.0558
H -3.1830 -0.7592 2.4918
C 1.6860 0.0911 2.0407
H -0.8186 -2.6130 0.3674
H 2.8527 0.9007 3.6052
H -2.9494 0.4247 -3.3262
H -1.1492 1.0133 -0.2635
H 2.7551 2.5692 1.7247
H -2.4155 -2.2289 -1.7454
H -0.1678 1.2878 3.7335
H 2.5919 0.0598 1.4184
H 2.5706 1.2113 -3.6816
C 3.2548 0.4762 -3.2631
H 0.7673 0.1211 4.6717
H 0.4900 2.0804 -2.3935
O -1.8430 -1.7779 -3.6894
C -0.3195 -1.9393 1.0695
C -1.6003 -1.7397 -2.2821
H -3.2890 0.2672 0.2906
C -1.5278 -0.2749 -1.8594
H -1.7392 -2.5913 2.5374
H -0.4882 0.0139 -3.5742
C -1.2258 -1.6650 2.2712
N -0.4557 1.7546 -2.5478
C -2.5032 -0.4632 0.4771
C 1.8987 1.1455 3.1276
H -0.6734 -2.2630 -2.0575
H 4.0011 0.9883 -2.6609
C -2.8591 0.3912 -2.2413
H 1.5850 -0.8867 2.5165
H 2.3191 3.2623 3.2919
H 0.6555 1.2093 0.7286
H -0.6216 -1.3815 3.1327
C 0.0529 -0.6598 0.3031
H -0.8114 2.1474 -3.4091
C 2.0193 2.5433 2.5295
O 2.5380 -0.4767 -2.4782
H -2.8948 1.4068 -1.8531
H -3.7121 -0.1642 -1.8563

### COC(=O)C[C@]1(NCC(C)C)CCCC[C@@H]1[C@@](C)(CO)NN, C16H33N3O3

Harmonic vibrations (cm^-1): 33, 34, 49, 59, 62, 81, 103, 122, 129, 147, 159, 166, 177, 194, 202, 217, 245, 250, 261, 266, 276, 286, 296, 311, 315, 332, 336, 360, 371, 376, 377, 405, 447, 460, 474, 480, 487, 530, 546, 595, 655, 676, 710, 740, 765, 785, 802, 818, 828, 847, 863, 875, 890, 893, 920, 933, 956, 959, 965, 976, 987, 998, 1007, 1018, 1040, 1056, 1065, 1075, 1096, 1106, 1118, 1122, 1135, 1146, 1160, 1175, 1181, 1185, 1192, 1215, 1217, 1220, 1223, 1239, 1251, 1280, 1289, 1294, 1303, 1307, 1325, 1332, 1348, 1366, 1369, 1371, 1373, 1381, 1392, 1394, 1396, 1403, 1407, 1417, 1426, 1468, 1476, 1481, 1489, 1491, 1492, 1495, 1496, 1502, 1503, 1504, 1506, 1509, 1510, 1517, 1518, 1523, 1541, 1564, 1671, 1793, 2950, 2976, 2991, 3016, 3020, 3023, 3026, 3026, 3039, 3043, 3053, 3063, 3064, 3067, 3072, 3076, 3080, 3085, 3091, 3097, 3098, 3107, 3110, 3132, 3136, 3148, 3151, 3176, 3442, 3462, 3531, 3565, 3692
Zero-point energy: 313.0 kcal/mol
Entropy at 298.15 K (vibrations below 60 cm^-1 counted as 60): 679.3 J/(mol K)
Rotational constants (GHz): 0.314, 0.237, 0.182

55
C16H33N3O3
C -1.2518 3.0274 -0.5633
C -1.0334 1.5956 -1.0533
H 1.0384 -0.1046 -1.6350
H -0.1712 4.6468 0.3814
H -2.3734 2.5945 1.2457
H 3.5250 -2.0732 0.1699
H 0.8692 3.4809 -0.4393
C -3.9335 -0.9120 2.3517
H -1.7752 -3.0316 -2.4932
H -0.1630 1.5809 -1.7125
C 2.9720 -1.4314 0.8526
C -1.3800 -1.2981 -1.2889
H -2.7060 4.1764 0.5586
H -0.0091 -0.9262 1.8613
C -1.9305 -1.7997 1.5212
H 2.5890 2.4450 1.2200
C -2.4999 3.1365 0.3066
H 0.1195 3.0716 1.1119
H -1.9017 1.3109 -1.6607
C 3.1955 0.4071 -0.8398
O 4.4931 0.6246 -0.3387
H 2.3587 -2.1563 -1.7832
C 0.3566 -2.6803 -2.3665
H -4.5143 -1.3099 1.5236
H -4.3093 0.0586 2.6549
H 0.3593 -2.0228 -3.2415
N 1.7479 0.6022 1.1960
C 1.3622 -2.1803 -1.3407
C -0.0348 3.5875 0.1639
H 0.9124 1.0844 0.8793
N -0.7934 0.6891 0.0634
C -0.5211 -1.5009 1.0901
H -1.0781 -3.4087 -0.9294
H 4.3532 1.0332 0.5265
H 1.4122 -2.9066 -0.5274
O -2.5766 -0.6909 1.9481
H 3.6908 -0.9866 1.5372
H 0.6497 -3.6726 -2.7121
C -0.4188 -0.7138 -0.2348
C -1.0367 -2.7018 -1.7610
H 3.3126 -0.2008 -1.7379
H 2.2790 -2.0336 1.4376
H -3.3748 2.7335 -0.2058
C 1.0414 -0.7861 -0.7748
H -3.9687 -1.6145 3.1797
H 2.7222 1.3523 -1.1454
H 2.6769 1.6251 2.6248
H -0.0291 -2.4635 0.9857
H -1.3594 -0.6440 -2.1635
C 2.2307 -0.3032 0.1359
H -1.4165 3.6281 -1.4627
O -2.4554 -2.8834 1.4971
H -1.6135 0.6677 0.6561
H -2.3987 -1.2514 -0.8920
N 2.7603 1.5290 1.6227